Torsional profiles of CC/C=N/C (calculated, isolated molecules, the rest relaxed at each angle, atoms numbered as in the SMILES, hydrogens last, ±0.4 kJ/mol):

C1-C2-C3-N4 angle (degrees): energy (kJ/mol)
-165: 7
-150: 4
-135: 2
-120: 1
-105: 2
-90: 4
-75: 6
-60: 7
-45: 6
-30: 4
-15: 1
0: 0
15: 1
30: 4
45: 6
60: 7
75: 6
90: 4
105: 2
120: 1
135: 2
150: 4
165: 7
180: 8